Reaction energies (calculated, gas phase, 298.15 K, ±0.8 kcal/mol)

reaction	ΔH (kcal/mol)
N#Cc1ccc(S)nc1 + chlorine, ClCl → N#Cc1cnc(S)cc1Cl + hydrogen chloride, Cl	-27.2
N#Cc1ccc([N+](=O)[O-])nc1 + methane, C → hydrogen cyanide, C#N + Cc1ccc([N+](=O)[O-])nc1	4.2
NC(=O)c1ccc(-c2ccccc2)cn1 + chlorine, ClCl → NC(=O)c1ncc(-c2ccccc2)cc1Cl + hydrogen chloride, Cl	-22.7
NC(=O)c1ccc(Br)cn1 + nitric acid, O[N+](=O)[O-] → NC(=O)c1ncc(Br)cc1[N+](=O)[O-] + water, O	-18.6
NC(=O)c1ccc(C(=O)O)cn1 + methanol, CO → COC(=O)c1ccc(C(N)=O)nc1 + water, O	-5.3
NC(=O)c1ccc(C(F)(F)F)cn1 + nitric acid, O[N+](=O)[O-] → NC(=O)c1ccc(C(F)(F)F)c([N+](=O)[O-])n1 + water, O	-21.3
NC(=O)c1ccc(C(N)=O)nc1 + chlorine, ClCl → NC(=O)c1ccc(C(N)=O)c(Cl)n1 + hydrogen chloride, Cl	-28.3